**Reaction enthalpies from bond strengths (computed, gas phase, 298.15 K, bond dissociation enthalpies in kJ/mol, ±1.9 kJ/mol)**

OCCC(Cl)Cl + Br → ClC(Cl)Br + CCO
Broken: C-C in OCCC(Cl)Cl 371.3, Br-H in Br 364.7
Formed: C-Br in ClC(Cl)Br 249.1, C-H in CCO 426.3
ΔH = 736.0 - 675.4 = 60.6 kJ/mol

C#CCC(C)F + CCl → CCC(C)F + C#CCl
Broken: C-C in C#CCC(C)F 527.9, C-Cl in CCl 349.7
Formed: C-C in CCC(C)F 381.2, C-Cl in C#CCl 458.6
ΔH = 877.6 - 839.8 = 37.8 kJ/mol